Calculated bonds broken and formed (isolated molecules, 298.15 K, bond dissociation enthalpies in kJ/mol, machine-learned potential, ±2 kJ/mol):

N#CNC1CC1CCO + F (hydrogen fluoride) → OCCC1CC1F + N#CN; broken C-N in N#CNC1CC1CCO 375.4, F-H in F (hydrogen fluoride) 570.3; formed C-F in OCCC1CC1F 500.5, N-H in N#CN 400.0; ΔH 945.7 - 900.5 = 45.2 kJ/mol

CC1CCN(CCO)C1 + O (water) → OCCO (ethylene glycol) + CC1CCNC1; broken C-N in CC1CCN(CCO)C1 336.2, O-H in O (water) 496.4; formed C-O in OCCO (ethylene glycol) 400.5, N-H in CC1CCNC1 381.0; ΔH 832.6 - 781.5 = 51.1 kJ/mol